**Conformers, computed (isolated molecules, atoms numbered as in the SMILES, hydrogens last, ±0.1 kcal/mol)**

**C=CC/C=C/CO[C@@H](C=C)c1cccs1**

conformer: shape, energy above the lowest (kcal/mol)
1: C1-C2-C3-C4 114°; C2-C3-C4-C5 115°; C4-C5-C6-O7 118°; C5-C6-O7-C8 -64°; C6-O7-C8-C9 172°, 0.00
2: C1-C2-C3-C4 9°; C2-C3-C4-C5 -119°; C4-C5-C6-O7 120°; C5-C6-O7-C8 -67°; C6-O7-C8-C9 174°, 0.26
3: C1-C2-C3-C4 117°; C2-C3-C4-C5 115°; C4-C5-C6-O7 119°; C5-C6-O7-C8 179°; C6-O7-C8-C9 171°, 0.97
4: C1-C2-C3-C4 -9°; C2-C3-C4-C5 119°; C4-C5-C6-O7 -7°; C5-C6-O7-C8 -80°; C6-O7-C8-C9 164°, 1.05
5: C1-C2-C3-C4 -117°; C2-C3-C4-C5 11°; C4-C5-C6-O7 -8°; C5-C6-O7-C8 -80°; C6-O7-C8-C9 165°, 1.06

**C=CCO[C@@H](C=C)C(=C)C**

1: C1-C2-C3-O4 -6°; C2-C3-O4-C5 -82°; C3-O4-C5-C6 161°; O4-C5-C6-C7 -1°; O4-C5-C8-C9 125°, 0.00
2: C1-C2-C3-O4 -125°; C2-C3-O4-C5 -177°; C3-O4-C5-C6 171°; O4-C5-C6-C7 4°; O4-C5-C8-C9 129°, 0.14
3: C1-C2-C3-O4 126°; C2-C3-O4-C5 176°; C3-O4-C5-C6 170°; O4-C5-C6-C7 2°; O4-C5-C8-C9 130°, 0.31
4: C1-C2-C3-O4 127°; C2-C3-O4-C5 178°; C3-O4-C5-C6 168°; O4-C5-C6-C7 147°; O4-C5-C8-C9 132°, 0.93
5: C1-C2-C3-O4 -3°; C2-C3-O4-C5 171°; C3-O4-C5-C6 161°; O4-C5-C6-C7 -130°; O4-C5-C8-C9 -16°, 0.99

**C=CCO[C@@H](C=C)C(=O)OC**

1: C1-C2-C3-O4 125°; C2-C3-O4-C5 -69°; C3-O4-C5-C6 166°; O4-C5-C6-C7 1°; O4-C5-C8-O9 -7°, 0.00
2: C1-C2-C3-O4 125°; C2-C3-O4-C5 176°; C3-O4-C5-C6 166°; O4-C5-C6-C7 1°; O4-C5-C8-O9 -10°, 0.48
3: C1-C2-C3-O4 123°; C2-C3-O4-C5 -68°; C3-O4-C5-C6 175°; O4-C5-C6-C7 -135°; O4-C5-C8-O9 -23°, 0.67
4: C1-C2-C3-O4 -6°; C2-C3-O4-C5 -82°; C3-O4-C5-C6 160°; O4-C5-C6-C7 -3°; O4-C5-C8-O9 170°, 0.67
5: C1-C2-C3-O4 -122°; C2-C3-O4-C5 64°; C3-O4-C5-C6 151°; O4-C5-C6-C7 0°; O4-C5-C8-O9 -17°, 0.69